Enthalpies of homolysis, calculated (gas phase, 298.15 K, some bonds left out, ±2 kJ/mol):

SCc1ccccc1:

bond: radicals formed; enthalpy of homolysis (kJ/mol)
C-S: [SH] + [CH2]c1ccccc1; 261
C-H: S[CH]c1ccccc1 + [H]; 351
S-H: [S]Cc1ccccc1 + [H]; 366
C-C: [CH2]S + [c]1ccccc1; 403
C-H: SCc1c[c]ccc1 + [H]; 471
C-H: SCc1[c]cccc1 + [H]; 472
C-H: SCc1cc[c]cc1 + [H]; 473

C=CC1NCOC1(S)OC(C=O)NC(=O)COC(F)(F)F:

C-S: C=CC1NCO[C]1OC(C=O)NC(=O)COC(F)(F)F + [SH]; 313
C-C: C=CC1NCOC1(S)O[CH]NC(=O)COC(F)(F)F + [CH]=O; 337
C-H: C=C[C]1NCOC1(S)OC(C=O)NC(=O)COC(F)(F)F + [H]; 340
C-H: C=CC1NCOC1(S)O[C](C=O)NC(=O)COC(F)(F)F + [H]; 347
C-O: C=CC1NCO[C]1S + [O]C(C=O)NC(=O)COC(F)(F)F; 363
C-C: C=CC1NCOC1(S)OC(C=O)N[C]=O + [CH2]OC(F)(F)F; 368
S-H: C=CC1NCOC1([S])OC(C=O)NC(=O)COC(F)(F)F + [H]; 374
C-N: C=CC1NCOC1(S)O[CH]C=O + [NH]C(=O)COC(F)(F)F; 381
C-H: C=CC1NCOC1(S)OC([C]=O)NC(=O)COC(F)(F)F + [H]; 388
C-O: [CH2]C(=O)NC(C=O)OC1(S)OCNC1C=C + [O]C(F)(F)F; 389
C-H: C=CC1NCOC1(S)OC(C=O)NC(=O)[CH]OC(F)(F)F + [H]; 392
N-H: C=CC1[N]COC1(S)OC(C=O)NC(=O)COC(F)(F)F + [H]; 398
C-H: C=CC1N[CH]OC1(S)OC(C=O)NC(=O)COC(F)(F)F + [H]; 404
C-C: [CH]=C + O=CC(NC(=O)COC(F)(F)F)OC1(S)[CH]NCO1; 413
C-N: C=CC1NCOC1(S)OC([NH])C=O + O=[C]COC(F)(F)F; 428
C-O: C=CC1NCOC1(S)OC(C=O)NC(=O)C[O] + F[C](F)F; 431
C-H: C=[C]C1NCOC1(S)OC(C=O)NC(=O)COC(F)(F)F + [H]; 460
C-H: [CH]=CC1NCOC1(S)OC(C=O)NC(=O)COC(F)(F)F + [H]; 468
N-H: C=CC1NCOC1(S)OC(C=O)[N]C(=O)COC(F)(F)F + [H]; 479
C-F: C=CC1NCOC1(S)OC(C=O)NC(=O)CO[C](F)F + [F]; 536

C=CC(O)C(C)=O:

C-C: C=C[CH]O + C[C]=O; 276
C-H: C=C[C](O)C(C)=O + [H]; 293
C-O: C=C[CH]C(C)=O + [OH]; 325
C-C: [CH]=C + CC(=O)[CH]O; 343
C-H: [CH2]C(=O)C(O)C=C + [H]; 403
O-H: C=CC([O])C(C)=O + [H]; 449
C-H: C=[C]C(O)C(C)=O + [H]; 458
C-H: [CH]=CC(O)C(C)=O + [H]; 466

CCc1cc(F)cc(S(C)(=O)=O)c1:

C-S: CCc1cc(F)cc([S](=O)=O)c1 + [CH3]; 301
C-C: [CH3] + [CH2]c1cc(F)cc(S(C)(=O)=O)c1; 328
C-S: CCc1c[c]cc(F)c1 + C[S](=O)=O; 345
C-H: C[CH]c1cc(F)cc(S(C)(=O)=O)c1 + [H]; 366
C-H: [CH2]Cc1cc(F)cc(S(C)(=O)=O)c1 + [H]; 426
C-C: [CH2]C + CS(=O)(=O)c1c[c]cc(F)c1; 434
C-H: [CH2]S(=O)(=O)c1cc(F)cc(CC)c1 + [H]; 437
C-H: CCc1[c]c(S(C)(=O)=O)cc(F)c1 + [H]; 482
C-H: CCc1[c]c(F)cc(S(C)(=O)=O)c1 + [H]; 483
C-H: CCc1cc(F)[c]c(S(C)(=O)=O)c1 + [H]; 491
C-F: CCc1c[c]cc(S(C)(=O)=O)c1 + [F]; 527

CN(CC=O)C(=O)CC(F)(F)F:

C-C: [CH2]N(C)C(=O)CC(F)(F)F + [CH]=O; 317
C-N: C[N]C(=O)CC(F)(F)F + [CH2]C=O; 343
C-H: CN([CH]C=O)C(=O)CC(F)(F)F + [H]; 355
C-C: CN([C]=O)CC=O + [CH2]C(F)(F)F; 360
C-H: CN(C[C]=O)C(=O)CC(F)(F)F + [H]; 376
C-N: [CH3] + O=CC[N]C(=O)CC(F)(F)F; 381
C-N: C[N]CC=O + O=[C]CC(F)(F)F; 384
C-H: [CH2]N(CC=O)C(=O)CC(F)(F)F + [H]; 394
C-C: [CH2]C(=O)N(C)CC=O + F[C](F)F; 395
C-H: CN(CC=O)C(=O)[CH]C(F)(F)F + [H]; 421
C-F: CN(CC=O)C(=O)C[C](F)F + [F]; 529